# Bond lengths and angles (calculated, gas phase, atoms numbered as in the SMILES, hydrogens last)

## CN[C@H]1CC[C@H](/C=C\c2cnnc3ccccc23)C1

| bond | length (Å) |
| --- | --- |
| C1-N2 | 1.454 |
| N2-C3 | 1.460 |
| C3-C4 | 1.539 |
| C4-C5 | 1.544 |
| C5-C6 | 1.538 |
| C6-C7 | 1.491 |
| C7=C8 | 1.339 |
| C8-C9 | 1.478 |
| C9:C10 | 1.378 |
| C10:N11 | 1.356 |
| N11:N12 | 1.301 |
| N12:C13 | 1.363 |
| C13:C14 | 1.418 |
| C14:C15 | 1.367 |
| C15:C16 | 1.417 |
| C16:C17 | 1.369 |
| C17:C18 | 1.418 |
| C6-C19 | 1.531 |
| C19-C3 | 1.529 |
| C18:C9 | 1.413 |
| C18:C13 | 1.414 |

| angle | value (degrees) |
| --- | --- |
| C1-N2-C3 | 113.6 |
| N2-C3-C4 | 109.4 |
| N2-C3-C19 | 109.8 |
| C4-C3-C19 | 103.5 |
| C3-C4-C5 | 106.4 |
| C4-C5-C6 | 105.2 |
| C5-C6-C7 | 113.0 |
| C5-C6-C19 | 101.8 |
| C7-C6-C19 | 114.6 |
| C6-C7-C8 | 126.3 |
| C7-C8-C9 | 124.7 |
| C8-C9-C10 | 120.4 |
| C8-C9-C18 | 123.5 |
| C10-C9-C18 | 116.0 |

## CN[C@H]1CC[C@@H](/C=C/c2cnnc3ccccc23)C1

| bond | length (Å) |
| --- | --- |
| C1-N2 | 1.456 |
| N2-C3 | 1.453 |
| C3-C4 | 1.534 |
| C4-C5 | 1.544 |
| C5-C6 | 1.543 |
| C6-C7 | 1.489 |
| C7=C8 | 1.338 |
| C8-C9 | 1.466 |
| C9:C10 | 1.380 |
| C10:N11 | 1.354 |
| N11:N12 | 1.302 |
| N12:C13 | 1.363 |
| C13:C14 | 1.418 |
| C14:C15 | 1.367 |
| C15:C16 | 1.416 |
| C16:C17 | 1.370 |
| C17:C18 | 1.419 |
| C6-C19 | 1.532 |
| C19-C3 | 1.526 |
| C18:C9 | 1.415 |
| C18:C13 | 1.414 |

| angle | value (degrees) |
| --- | --- |
| C1-N2-C3 | 112.9 |
| N2-C3-C4 | 111.7 |
| N2-C3-C19 | 113.4 |
| C4-C3-C19 | 103.6 |
| C3-C4-C5 | 106.1 |
| C4-C5-C6 | 105.8 |
| C5-C6-C7 | 113.6 |
| C5-C6-C19 | 102.9 |
| C7-C6-C19 | 113.7 |
| C6-C7-C8 | 124.7 |
| C7-C8-C9 | 124.1 |
| C8-C9-C10 | 121.7 |
| C8-C9-C18 | 122.4 |
| C10-C9-C18 | 115.9 |

## CN[C@H]1CC[C@@H](/C=C\c2cnnc3ccccc23)C1

| bond | length (Å) |
| --- | --- |
| C1-N2 | 1.456 |
| N2-C3 | 1.454 |
| C3-C4 | 1.542 |
| C4-C5 | 1.544 |
| C5-C6 | 1.539 |
| C6-C7 | 1.491 |
| C7=C8 | 1.340 |
| C8-C9 | 1.470 |
| C9:C10 | 1.379 |
| C10:N11 | 1.356 |
| N11:N12 | 1.301 |
| N12:C13 | 1.364 |
| C13:C14 | 1.417 |
| C14:C15 | 1.368 |
| C15:C16 | 1.417 |
| C16:C17 | 1.370 |
| C17:C18 | 1.418 |
| C6-C19 | 1.531 |
| C19-C3 | 1.524 |
| C18:C9 | 1.415 |
| C18:C13 | 1.413 |

| angle | value (degrees) |
| --- | --- |
| C1-N2-C3 | 112.2 |
| N2-C3-C4 | 112.3 |
| N2-C3-C19 | 112.2 |
| C4-C3-C19 | 104.3 |
| C3-C4-C5 | 106.0 |
| C4-C5-C6 | 105.6 |
| C5-C6-C7 | 112.9 |
| C5-C6-C19 | 102.2 |
| C7-C6-C19 | 113.8 |
| C6-C7-C8 | 127.9 |
| C7-C8-C9 | 126.1 |
| C8-C9-C10 | 122.2 |
| C8-C9-C18 | 121.8 |
| C10-C9-C18 | 115.9 |

## C#CC[C@H]1C(=O)NC(=O)[C@H]1COC

| bond | length (Å) |
| --- | --- |
| C1#C2 | 1.205 |
| C2-C3 | 1.461 |
| C3-C4 | 1.525 |
| C4-C5 | 1.520 |
| C5=O6 | 1.204 |
| C5-N7 | 1.383 |
| N7-C8 | 1.382 |
| C8=O9 | 1.204 |
| C8-C10 | 1.524 |
| C10-C11 | 1.519 |
| C11-O12 | 1.411 |
| O12-C13 | 1.412 |
| C10-C4 | 1.538 |

| angle | value (degrees) |
| --- | --- |
| C1-C2-C3 | 178.2 |
| C2-C3-C4 | 111.6 |
| C3-C4-C5 | 112.1 |
| C3-C4-C10 | 118.1 |
| C5-C4-C10 | 104.2 |
| C4-C5-O6 | 127.6 |
| C4-C5-N7 | 106.9 |
| O6-C5-N7 | 125.5 |
| C5-N7-C8 | 114.2 |
| N7-C8-O9 | 125.4 |
| N7-C8-C10 | 107.4 |
| O9-C8-C10 | 127.1 |
| C8-C10-C11 | 107.6 |
| C8-C10-C4 | 104.0 |

## O=C(CCl)[C@H](O)OC(F)(F)F

| bond | length (Å) |
| --- | --- |
| O1=C2 | 1.206 |
| C2-C3 | 1.507 |
| C3-Cl4 | 1.780 |
| C2-C5 | 1.535 |
| C5-O6 | 1.362 |
| C5-O7 | 1.445 |
| O7-C8 | 1.348 |
| C8-F9 | 1.338 |
| C8-F10 | 1.328 |
| C8-F11 | 1.319 |

| angle | value (degrees) |
| --- | --- |
| O1-C2-C3 | 122.3 |
| O1-C2-C5 | 119.1 |
| C3-C2-C5 | 118.5 |
| C2-C3-Cl4 | 109.6 |
| C2-C5-O6 | 111.1 |
| C2-C5-O7 | 102.1 |
| O6-C5-O7 | 112.5 |
| C5-O7-C8 | 115.4 |
| O7-C8-F9 | 111.7 |
| O7-C8-F10 | 112.7 |
| O7-C8-F11 | 108.0 |
| F9-C8-F10 | 107.0 |
| F9-C8-F11 | 108.3 |
| F10-C8-F11 | 109.0 |

## O=C(NCCl)NOC(F)(F)F

| bond | length (Å) |
| --- | --- |
| O1=C2 | 1.207 |
| C2-N3 | 1.362 |
| N3-C4 | 1.418 |
| C4-Cl5 | 1.802 |
| C2-N6 | 1.411 |
| N6-O7 | 1.419 |
| O7-C8 | 1.370 |
| C8-F9 | 1.318 |
| C8-F10 | 1.322 |
| C8-F11 | 1.324 |

| angle | value (degrees) |
| --- | --- |
| O1-C2-N3 | 125.6 |
| O1-C2-N6 | 118.9 |
| N3-C2-N6 | 115.3 |
| C2-N3-C4 | 119.2 |
| N3-C4-Cl5 | 112.6 |
| C2-N6-O7 | 113.6 |
| N6-O7-C8 | 109.0 |
| O7-C8-F9 | 105.9 |
| O7-C8-F10 | 112.0 |
| O7-C8-F11 | 112.1 |
| F9-C8-F10 | 109.4 |
| F9-C8-F11 | 109.1 |
| F10-C8-F11 | 108.2 |